Electron affinities of radicals, calculated (isolated molecules, 298.15 K, machine-learned potential, ±0.6 kcal/mol):

radical                  anion                     electron affinity (kcal/mol)
COc1ccc(C2CCC=C2[S])cc1  COc1ccc(C2CCC=C2[S-])cc1  51.1